**Computed geometry and vibrations (gas phase, Å, at the energy minimum)**

**O=C(O)N(Oc1ccccc1)OC(F)(F)F, C8H6F3NO4**

Harmonic vibrations (cm^-1): 21, 31, 39, 66, 72, 101, 176, 223, 239, 318, 366, 395, 406, 416, 487, 511, 534, 556, 593, 620, 629, 652, 671, 700, 701, 765, 778, 836, 849, 870, 913, 923, 981, 1001, 1016, 1024, 1044, 1099, 1106, 1172, 1181, 1193, 1224, 1249, 1273, 1314, 1330, 1350, 1412, 1494, 1527, 1644, 1653, 1862, 3189, 3197, 3208, 3216, 3227, 3796
Zero-point energy: 379 kJ/mol
Entropy at 298.15 K (vibrations below 60 cm^-1 counted as 60): 495.7 J/(mol K)
Rotational constants (GHz): 0.784, 0.402, 0.315

22
O=C(O)N(Oc1ccccc1)OC(F)(F)F C8H6F3NO4
H -0.529 0.024 2.800
N -0.011 -1.506 -0.683
H -0.300 0.845 -1.388
O -2.170 -1.764 -1.261
H -0.311 4.088 1.422
H -0.469 2.463 3.286
C -0.293 2.568 -0.093
H -2.757 -2.286 -1.821
F 2.435 -0.508 -0.281
O 1.109 -2.305 -0.398
C -0.337 1.206 -0.372
F 3.238 -2.486 -0.567
C -0.434 2.116 2.264
O -0.671 -3.271 -2.029
C -0.343 3.028 1.217
C -0.469 0.752 2.004
O -0.522 -1.062 0.529
H -0.224 3.270 -0.911
F 2.201 -1.488 -2.170
C -0.964 -2.320 -1.374
C 2.239 -1.683 -0.862
C -0.419 0.319 0.688

**O=C(O)N(Oc1ccccc1)[N+](=O)[O-], C7H6N2O5**

Harmonic vibrations (cm^-1): 1, 30, 68, 89, 100, 202, 251, 320, 371, 400, 414, 431, 478, 506, 606, 618, 667, 697, 708, 736, 756, 764, 767, 832, 836, 865, 912, 945, 982, 1003, 1019, 1044, 1100, 1158, 1172, 1183, 1201, 1226, 1332, 1338, 1350, 1443, 1495, 1526, 1644, 1656, 1673, 1908, 3192, 3200, 3211, 3218, 3224, 3503
Zero-point energy: 361 kJ/mol
Entropy at 298.15 K (vibrations below 60 cm^-1 counted as 60): 452.8 J/(mol K)
Rotational constants (GHz): 1.379, 0.450, 0.404

20
O=C(O)N(Oc1ccccc1)[N+](=O)[O-] C7H6N2O5
C 0.257 1.087 -2.715
O -0.157 -0.567 -1.117
C -1.283 -0.340 2.872
H -0.536 1.670 2.859
N 2.071 -0.236 -1.539
N 0.750 0.356 -1.539
C -1.077 -1.550 0.796
H 2.064 1.493 -3.045
O 1.182 1.723 -3.399
C -0.487 -0.429 0.235
H 0.166 1.601 0.490
C -0.285 0.737 0.952
C -1.480 -1.496 2.123
H -1.943 -2.363 2.572
O 2.202 -1.268 -0.951
H -1.592 -0.305 3.907
C -0.687 0.768 2.285
O -0.910 1.125 -2.913
H -1.210 -2.437 0.195
O 2.954 0.432 -2.068